**Calculated isomers of C4H8O2Si (gas phase, 298.15 K, ±0.3 kcal/mol)**

| isomer | enthalpy above the lowest of these (kcal/mol) |
| --- | --- |
| O=C(O)/C=C/C[SiH3] | 0.0 |
| O=C(O)C/C=C/[SiH3] | 3.1 |
| CC(=O)C(=O)C[SiH3] | 6.6 |
| C#C[SiH2]OCOC | 22.0 |
| O=CC[SiH2][C@@H]1CO1 | 35.6 |